Molecules relaxed and distorted: calculated positions (bohr); atoms in the order of the SMILES, hydrogens last

## CN(C)CNC(=O)Cc1ccncc1

0.0487 hartree higher:
atom x y z
C1 4.690 0.963 -2.210
N2 4.234 3.049 -0.490
C3 4.798 2.331 2.100
C4 1.736 4.097 -0.767
N5 -0.342 2.378 -0.184
C6 -1.500 2.348 2.102
O7 -0.923 4.134 4.126
C8 -3.559 0.353 2.453
C9 -3.412 -1.870 0.702
C10 -1.804 -3.894 1.201
C11 -1.652 -5.871 -0.517
N12 -2.964 -5.963 -2.673
C13 -4.505 -4.025 -3.142
C14 -4.792 -1.961 -1.538
H15 6.672 0.419 -2.110
H16 4.277 1.547 -4.140
H17 3.550 -0.719 -1.764
H18 6.789 1.827 2.238
H19 4.409 3.905 3.360
H20 3.674 0.703 2.736
H21 1.510 4.721 -2.713
H22 1.534 5.700 0.501
H23 -0.781 1.006 -1.423
H24 -5.360 1.330 2.229
H25 -3.431 -0.245 4.417
H26 -0.682 -3.935 2.911
H27 -0.414 -7.457 -0.153
H28 -5.566 -4.123 -4.889
H29 -6.081 -0.452 -2.029

Relaxed:
atom x y z
C1 4.690 0.963 -2.210
N2 4.234 3.049 -0.490
C3 4.798 2.331 2.100
C4 1.736 4.097 -0.767
N5 -0.342 2.378 -0.184
C6 -1.500 2.348 2.102
O7 -1.022 3.839 3.788
C8 -3.559 0.353 2.453
C9 -3.412 -1.870 0.702
C10 -1.804 -3.894 1.201
C11 -1.652 -5.871 -0.517
N12 -2.964 -5.963 -2.673
C13 -4.505 -4.025 -3.142
C14 -4.792 -1.961 -1.538
H15 6.672 0.419 -2.110
H16 4.277 1.547 -4.140
H17 3.550 -0.719 -1.764
H18 6.789 1.827 2.238
H19 4.409 3.905 3.360
H20 3.674 0.703 2.736
H21 1.510 4.721 -2.713
H22 1.534 5.700 0.501
H23 -0.781 1.006 -1.423
H24 -5.360 1.330 2.229
H25 -3.431 -0.245 4.417
H26 -0.682 -3.935 2.911
H27 -0.414 -7.457 -0.153
H28 -5.566 -4.123 -4.889
H29 -6.081 -0.452 -2.029

## C#CC/C(=N\CC(=O)O)OC

Relaxed:
atom x y z
C1 2.698 0.130 -5.777
C2 2.460 1.236 -3.803
C3 2.146 2.548 -1.393
C4 -0.197 1.665 -0.027
N5 -0.526 -0.443 1.059
C6 1.499 -2.291 1.046
C7 0.772 -4.589 2.615
O8 2.184 -6.332 2.934
O9 -1.555 -4.507 3.595
O10 -2.009 3.427 -0.088
C11 -4.341 2.760 1.100
H12 2.916 -0.829 -7.526
H13 3.792 2.201 -0.203
H14 1.998 4.574 -1.705
H15 1.916 -2.959 -0.860
H16 3.257 -1.558 1.838
H17 -2.260 -2.894 3.049
H18 -5.573 4.373 0.819
H19 -4.049 2.412 3.104
H20 -5.131 1.080 0.223

0.1903 hartree higher:
atom x y z
C1 2.797 0.140 -5.555
C2 2.573 1.434 -3.579
C3 2.038 2.432 -1.535
C4 -0.212 1.459 0.099
N5 -0.696 -0.615 1.108
C6 1.488 -2.490 1.284
C7 0.726 -4.791 2.600
O8 2.100 -6.241 2.900
O9 -1.667 -4.384 3.480
O10 -2.130 3.497 -0.038
C11 -4.199 2.737 1.014
H12 3.158 -0.910 -7.640
H13 3.706 2.181 -0.301
H14 1.922 4.604 -1.522
H15 1.818 -2.920 -0.725
H16 3.336 -1.562 1.896
H17 -2.162 -2.671 3.106
H18 -5.461 4.320 0.821
H19 -4.097 2.468 2.833
H20 -5.423 0.852 0.106

## CSCCCOC(C)=O

Relaxed:
atom x y z
C1 -3.241 -2.327 3.618
S2 -4.477 0.822 3.235
C3 -4.405 1.076 -0.175
C4 -1.837 0.595 -1.385
C5 0.218 2.288 -0.338
O6 2.590 1.817 -1.585
C7 3.881 -0.201 -0.740
C8 6.319 -0.505 -2.154
O9 3.146 -1.569 0.927
H10 -3.403 -2.776 5.615
H11 -4.360 -3.677 2.542
H12 -1.263 -2.435 3.064
H13 -5.052 2.993 -0.570
H14 -5.798 -0.219 -0.967
H15 -1.287 -1.369 -1.106
H16 -1.996 0.904 -3.420
H17 0.447 2.009 1.683
H18 -0.187 4.268 -0.706
H19 7.365 -2.082 -1.373
H20 5.919 -0.839 -4.143
H21 7.421 1.224 -2.020

0.0130 hartree higher:
atom x y z
C1 -3.306 -2.272 3.621
S2 -4.525 0.789 3.278
C3 -4.453 1.073 -0.120
C4 -1.815 0.667 -1.438
C5 0.204 2.305 -0.361
O6 2.636 1.811 -1.614
C7 3.836 -0.197 -0.776
C8 6.332 -0.532 -2.106
O9 3.180 -1.580 0.932
H10 -3.431 -2.730 5.641
H11 -4.374 -3.734 2.563
H12 -1.225 -2.433 3.058
H13 -5.041 2.974 -0.517
H14 -5.737 -0.220 -0.975
H15 -1.328 -1.395 -1.135
H16 -1.939 0.889 -3.365
H17 0.467 2.005 1.667
H18 -0.167 4.274 -0.662
H19 7.344 -2.119 -1.387
H20 5.948 -0.822 -4.087
H21 7.455 1.244 -2.021

## CC(=O)Nc1ncccn1

Relaxed:
atom x y z
C1 -0.238 -4.023 -2.898
C2 0.595 -1.610 -4.127
O3 1.153 -1.481 -6.346
N4 0.750 0.592 -2.703
C5 0.291 1.126 -0.191
N6 0.724 3.551 0.410
C7 0.315 4.174 2.805
C8 -0.512 2.445 4.598
C9 -0.892 0.003 3.746
N10 -0.500 -0.693 1.355
H11 1.021 -4.520 -1.353
H12 -2.112 -3.815 -2.085
H13 -0.224 -5.474 -4.345
H14 1.338 2.099 -3.712
H15 0.664 6.128 3.298
H16 -0.836 2.973 6.539
H17 -1.534 -1.474 5.009

0.3598 hartree higher:
atom x y z
C1 -0.568 -4.186 -2.867
C2 0.761 -1.853 -4.134
O3 0.995 -1.345 -6.243
N4 0.534 0.696 -2.825
C5 0.272 1.288 -0.070
N6 0.521 3.455 0.398
C7 0.585 4.562 2.751
C8 -0.262 2.679 4.400
C9 -1.002 0.217 3.437
N10 -0.428 -0.484 1.349
H11 1.080 -4.763 -1.423
H12 -2.264 -3.526 -1.971
H13 -0.311 -5.370 -4.209
H14 1.227 1.996 -3.746
H15 0.530 5.879 3.315
H16 -0.828 3.002 6.698
H17 -1.781 -1.565 5.186